# Bond strengths (calculated, gas phase, 298.15 K, ±0.6 kcal/mol)

## NCc1c[nH]c2cc(C(=O)O)ccc12

| bond | radicals formed | bond dissociation enthalpy (kcal/mol) |
| --- | --- | --- |
| C-N | [NH2] (amino radical) + [CH2]c1c[nH]c2cc(C(=O)O)ccc12 | 73.0 |
| C-C | [CH2]N + O=C(O)c1ccc2[c]c[nH]c2c1 | 102.7 |
| C-C | NCc1c[nH]c2c[c]ccc12 + O=[C]O | 108.3 |
| C-O | NCc1c[nH]c2cc([C]=O)ccc12 + [OH] (hydroxyl radical) | 108.9 |
| N-H | [NH]Cc1c[nH]c2cc(C(=O)O)ccc12 + [H] (hydrogen atom) | 100.4 |
| C-H | N[CH]c1c[nH]c2cc(C(=O)O)ccc12 + [H] (hydrogen atom) | 82.1 |
| C-H | NCc1[c][nH]c2cc(C(=O)O)ccc12 + [H] (hydrogen atom) | 119.1 |
| N-H | NCC1=C[N]c2cc(C(=O)O)ccc21 + [H] (hydrogen atom) | 91.9 |
| C-H | NCc1c[nH]c2[c]c(C(=O)O)ccc12 + [H] (hydrogen atom) | 114.4 |
| O-H | NCc1c[nH]c2cc(C([O])=O)ccc12 + [H] (hydrogen atom) | 108.5 |
| C-H | NCc1c[nH]c2cc(C(=O)O)[c]cc12 + [H] (hydrogen atom) | 114.2 |
| C-H | NCc1c[nH]c2cc(C(=O)O)c[c]c12 + [H] (hydrogen atom) | 112.9 |

## NCc1c[nH]c2cc(C(F)(F)F)ccc12

| bond | radicals formed | bond dissociation enthalpy (kcal/mol) |
| --- | --- | --- |
| C-N | [NH2] (amino radical) + [CH2]c1c[nH]c2cc(C(F)(F)F)ccc12 | 72.9 |
| C-C | [CH2]N + FC(F)(F)c1ccc2[c]c[nH]c2c1 | 102.7 |
| C-C | NCc1c[nH]c2c[c]ccc12 + F[C](F)F | 111.6 |
| C-F | NCc1c[nH]c2cc([C](F)F)ccc12 + [F] (fluorine atom) | 119.4 |
| N-H | [NH]Cc1c[nH]c2cc(C(F)(F)F)ccc12 + [H] (hydrogen atom) | 100.4 |
| C-H | N[CH]c1c[nH]c2cc(C(F)(F)F)ccc12 + [H] (hydrogen atom) | 83.5 |
| C-H | NCc1[c][nH]c2cc(C(F)(F)F)ccc12 + [H] (hydrogen atom) | 119.3 |
| N-H | NCC1=C[N]c2cc(C(F)(F)F)ccc21 + [H] (hydrogen atom) | 92.0 |
| C-H | NCc1c[nH]c2[c]c(C(F)(F)F)ccc12 + [H] (hydrogen atom) | 114.9 |
| C-H | NCc1c[nH]c2cc(C(F)(F)F)[c]cc12 + [H] (hydrogen atom) | 114.4 |
| C-H | NCc1c[nH]c2cc(C(F)(F)F)c[c]c12 + [H] (hydrogen atom) | 113.1 |

## NCc1c[nH]c2cc(C(N)=O)ccc12

| bond | radicals formed | bond dissociation enthalpy (kcal/mol) |
| --- | --- | --- |
| C-N | [NH2] (amino radical) + [CH2]c1c[nH]c2cc(C(N)=O)ccc12 | 72.9 |
| C-C | [CH2]N + NC(=O)c1ccc2[c]c[nH]c2c1 | 102.6 |
| C-C | NCc1c[nH]c2c[c]ccc12 + N[C]=O | 101.9 |
| C-N | NCc1c[nH]c2cc([C]=O)ccc12 + [NH2] (amino radical) | 97.2 |
| N-H | [NH]Cc1c[nH]c2cc(C(N)=O)ccc12 + [H] (hydrogen atom) | 100.3 |
| C-H | N[CH]c1c[nH]c2cc(C(N)=O)ccc12 + [H] (hydrogen atom) | 82.0 |
| C-H | NCc1[c][nH]c2cc(C(N)=O)ccc12 + [H] (hydrogen atom) | 118.9 |
| N-H | NCC1=C[N]c2cc(C(N)=O)ccc21 + [H] (hydrogen atom) | 91.8 |
| C-H | NCc1c[nH]c2[c]c(C(N)=O)ccc12 + [H] (hydrogen atom) | 112.4 |
| N-H | [NH]C(=O)c1ccc2c(CN)c[nH]c2c1 + [H] (hydrogen atom) | 109.8 |
| C-H | NCc1c[nH]c2cc(C(N)=O)[c]cc12 + [H] (hydrogen atom) | 111.1 |
| C-H | NCc1c[nH]c2cc(C(N)=O)c[c]c12 + [H] (hydrogen atom) | 112.8 |

## NCc1c[nH]c2cc(C=O)ccc12

| bond | radicals formed | bond dissociation enthalpy (kcal/mol) |
| --- | --- | --- |
| C-N | [NH2] (amino radical) + [CH2]c1c[nH]c2cc(C=O)ccc12 | 73.3 |
| C-C | [CH2]N + O=Cc1ccc2[c]c[nH]c2c1 | 103.0 |
| C-C | NCc1c[nH]c2c[c]ccc12 + [CH]=O (formyl radical) | 101.0 |
| N-H | [NH]Cc1c[nH]c2cc(C=O)ccc12 + [H] (hydrogen atom) | 100.6 |
| C-H | N[CH]c1c[nH]c2cc(C=O)ccc12 + [H] (hydrogen atom) | 82.2 |
| C-H | NCc1[c][nH]c2cc(C=O)ccc12 + [H] (hydrogen atom) | 119.1 |
| N-H | NCC1=C[N]c2cc(C=O)ccc21 + [H] (hydrogen atom) | 92.0 |
| C-H | NCc1c[nH]c2[c]c(C=O)ccc12 + [H] (hydrogen atom) | 114.4 |
| C-H | NCc1c[nH]c2cc([C]=O)ccc12 + [H] (hydrogen atom) | 90.8 |
| C-H | NCc1c[nH]c2cc(C=O)[c]cc12 + [H] (hydrogen atom) | 113.6 |
| C-H | NCc1c[nH]c2cc(C=O)c[c]c12 + [H] (hydrogen atom) | 113.2 |

## NCc1c[nH]c2cc(F)ccc12

| bond | radicals formed | bond dissociation enthalpy (kcal/mol) |
| --- | --- | --- |
| C-N | [NH2] (amino radical) + [CH2]c1c[nH]c2cc(F)ccc12 | 72.6 |
| C-C | [CH2]N + Fc1ccc2[c]c[nH]c2c1 | 102.6 |
| C-F | NCc1c[nH]c2c[c]ccc12 + [F] (fluorine atom) | 126.3 |
| N-H | [NH]Cc1c[nH]c2cc(F)ccc12 + [H] (hydrogen atom) | 100.2 |
| C-H | N[CH]c1c[nH]c2cc(F)ccc12 + [H] (hydrogen atom) | 81.8 |
| C-H | NCc1[c][nH]c2cc(F)ccc12 + [H] (hydrogen atom) | 119.3 |
| N-H | NCC1=C[N]c2cc(F)ccc21 + [H] (hydrogen atom) | 90.2 |
| C-H | NCc1c[nH]c2[c]c(F)ccc12 + [H] (hydrogen atom) | 116.1 |
| C-H | NCc1c[nH]c2cc(F)[c]cc12 + [H] (hydrogen atom) | 115.5 |
| C-H | NCc1c[nH]c2cc(F)c[c]c12 + [H] (hydrogen atom) | 112.9 |

## NCc1c[nH]c2cc(S)ccc12

| bond | radicals formed | bond dissociation enthalpy (kcal/mol) |
| --- | --- | --- |
| C-N | [NH2] (amino radical) + [CH2]c1c[nH]c2cc(S)ccc12 | 72.7 |
| C-C | [CH2]N + Sc1ccc2[c]c[nH]c2c1 | 102.6 |
| C-S | NCc1c[nH]c2c[c]ccc12 + [SH] (sulfanyl radical) | 87.7 |
| N-H | [NH]Cc1c[nH]c2cc(S)ccc12 + [H] (hydrogen atom) | 100.3 |
| C-H | N[CH]c1c[nH]c2cc(S)ccc12 + [H] (hydrogen atom) | 82.0 |
| C-H | NCc1[c][nH]c2cc(S)ccc12 + [H] (hydrogen atom) | 119.2 |
| N-H | NCC1=C[N]c2cc(S)ccc21 + [H] (hydrogen atom) | 89.1 |
| C-H | NCc1c[nH]c2[c]c(S)ccc12 + [H] (hydrogen atom) | 113.6 |
| S-H | NCc1c[nH]c2cc([S])ccc12 + [H] (hydrogen atom) | 77.5 |
| C-H | NCc1c[nH]c2cc(S)[c]cc12 + [H] (hydrogen atom) | 113.3 |
| C-H | NCc1c[nH]c2cc(S)c[c]c12 + [H] (hydrogen atom) | 112.5 |